Calculated enthalpies of homolysis (gas phase, 298.15 K, machine-learned potential, ±0.5 kcal/mol):

CC#CC=CC=NC(C)C:

bond: radicals formed | enthalpy of homolysis (kcal/mol)
C-C: [CH3] + [C]#CC=CC=NC(C)C | 123.1
C-C: [C]#CC + [CH]=CC=NC(C)C | 139.1
C-C: [CH]=CC#CC + [CH]=NC(C)C | 107.1
C-N: CC#CC=CC=[N] + C[CH]C | 77.1
C-C: CC#CC=CC=N[CH]C + [CH3] | 68.2
C-H: [CH2]C#CC=CC=NC(C)C + [H] | 86.5
C-H: CC#C[C]=CC=NC(C)C + [H] | 101.2
C-H: CC#CC=[C]C=NC(C)C + [H] | 109.1
C-H: CC#CC=C[C]=NC(C)C + [H] | 91.6
C-H: CC#CC=CC=N[C](C)C + [H] | 77.6
C-H: [CH2]C(C)N=CC=CC#CC + [H] | 102.7

COc1cccc2cc[nH]c12:

C-O: [CH3] + [O]c1cccc2cc[nH]c12 | 57.6
C-O: C[O] + [c]1cccc2cc[nH]c12 | 102.7
C-H: [CH2]Oc1cccc2cc[nH]c12 + [H] | 97.8
C-H: COc1[c]ccc2cc[nH]c12 + [H] | 113.2
C-H: COc1c[c]cc2cc[nH]c12 + [H] | 112.7
C-H: COc1cc[c]c2cc[nH]c12 + [H] | 113.9
C-H: COc1cccc2[c]c[nH]c12 + [H] | 119.9
C-H: COc1cccc2c[c][nH]c12 + [H] | 119.2
N-H: COc1cccc2c1[N]C=C2 + [H] | 94.3

CS(=O)(=O)NCO:

C-S: [CH3] + O=[S](=O)NCO | 77.2
N-S: C[S](=O)=O + [NH]CO | 77.1
C-N: CS([NH])(=O)=O + [CH2]O | 91.4
C-O: [CH2]NS(C)(=O)=O + [OH] | 95.9
C-H: [CH2]S(=O)(=O)NCO + [H] | 104.3
N-H: CS(=O)(=O)[N]CO + [H] | 104.7
C-H: CS(=O)(=O)N[CH]O + [H] | 96.2
O-H: CS(=O)(=O)NC[O] + [H] | 107.9